## Conformers of Cc1cccc(OC(F)(F)F)c1 (computed, gas phase, atoms numbered as in the SMILES, hydrogens last, machine-learned potential, ±0.1 kcal/mol)

| conformer | shape | energy above the lowest (kcal/mol) |
| --- | --- | --- |
| 1 | C5-C6-O7-C8 -1°; C6-O7-C8-F9 -60° | 0.00 |
| 2 | C5-C6-O7-C8 180°; C6-O7-C8-F9 -61° | 0.04 |

19
Cc1cccc(OC(F)(F)F)c1 conformer 1, 0.00 kcal/mol
C -1.970 -1.954 1.248
C -0.798 -1.142 0.777
C 0.507 -1.500 1.121
C 1.584 -0.762 0.655
C 1.397 0.350 -0.163
C 0.097 0.698 -0.495
O -0.255 1.782 -1.296
C 0.689 2.593 -1.800
F 1.413 3.193 -0.854
F 1.541 1.957 -2.605
F 0.074 3.526 -2.503
C -0.990 -0.031 -0.036
H -2.860 -1.337 1.357
H -1.758 -2.423 2.207
H -2.200 -2.746 0.535
H 0.675 -2.357 1.758
H 2.590 -1.046 0.928
H 2.246 0.912 -0.514
H -1.984 0.285 -0.321

19
Cc1cccc(OC(F)(F)F)c1 conformer 2, 0.04 kcal/mol
C -2.332 0.428 1.237
C -1.239 0.451 0.207
C -1.385 1.171 -0.975
C -0.353 1.212 -1.907
C 0.833 0.536 -1.672
C 0.970 -0.183 -0.494
O 2.199 -0.828 -0.368
C 2.479 -1.563 0.720
F 2.449 -0.851 1.848
F 1.642 -2.590 0.881
F 3.698 -2.044 0.568
C -0.047 -0.236 0.447
H -2.331 -0.509 1.791
H -3.309 0.551 0.773
H -2.200 1.238 1.955
H -2.309 1.698 -1.168
H -0.474 1.771 -2.824
H 1.648 0.549 -2.380
H 0.062 -0.799 1.360